# Bond dissociation enthalpies (calculated, gas phase, 298.15 K, from a machine-learned potential, ±1.9 kJ/mol)

## Cc1n[nH]c(C)n1

bond: radicals formed | bond dissociation enthalpy (kJ/mol)
- C-H: [CH2]c1nc(C)n[nH]1 + [H] | 385.3
- C-H: [CH2]c1n[nH]c(C)n1 + [H] | 389.2
- N-H: CC1=NC(C)=N[N]1 + [H] | 429.3
- C-C: Cc1n[c][nH]n1 + [CH3] | 466.4
- C-C: [CH3] + Cc1n[c]n[nH]1 | 469.3

## COCCPCCl

- C-P: COCC[PH] + [CH2]Cl | 298.3
- C-P: [CH2]COC + [PH]CCl | 314.9
- C-Cl: [CH2]PCCOC + [Cl] | 334.8
- P-H: COCC[P]CCl + [H] | 343.3
- C-C: [CH2]OC + [CH2]PCCl | 351.4
- C-O: [CH3] + [O]CCPCCl | 354.0
- C-O: C[O] + [CH2]CPCCl | 356.8
- C-H: COCCP[CH]Cl + [H] | 396.5
- C-H: CO[CH]CPCCl + [H] | 398.5
- C-H: [CH2]OCCPCCl + [H] | 404.7
- C-H: COC[CH]PCCl + [H] | 409.2

## CC(O)COS(=O)(=O)O

- O-S: CC(O)C[O] + O=[S](=O)O | 368.4
- C-C: [CH3] + O=S(=O)(O)OC[CH]O | 377.3
- C-C: C[CH]O + [CH2]OS(=O)(=O)O | 391.2
- C-H: C[C](O)COS(=O)(=O)O + [H] | 394.7
- C-O: [CH2]C(C)O + [O]S(=O)(=O)O | 400.9
- O-S: CC(O)CO[S](=O)=O + [OH] | 405.1
- C-O: C[CH]COS(=O)(=O)O + [OH] | 418.5
- C-H: CC(O)[CH]OS(=O)(=O)O + [H] | 422.7
- C-H: [CH2]C(O)COS(=O)(=O)O + [H] | 431.0
- O-H: CC([O])COS(=O)(=O)O + [H] | 457.4
- O-H: CC(O)COS([O])(=O)=O + [H] | 474.3

## CC(=O)OCC=O

- C-O: CC([O])=O + [CH2]C=O | 333.5
- C-C: [CH2]OC(C)=O + [CH]=O | 338.8
- C-H: CC(=O)O[CH]C=O + [H] | 371.6
- C-H: CC(=O)OC[C]=O + [H] | 374.7
- C-C: [CH3] + O=[C]OCC=O | 403.0
- C-H: [CH2]C(=O)OCC=O + [H] | 413.2
- C-O: C[C]=O + [O]CC=O | 418.4

## CC(C)(C)Br

- C-Br: C[C](C)C + [Br] | 297.3
- C-C: [CH3] + C[C](C)Br | 370.7
- C-H: [CH2]C(C)(C)Br + [H] | 417.6

## CC(=O)N=C[N+](=O)[O-]

- C-N: [CH]=NC(C)=O + O=[N+][O-] | 235.7
- C-C: [CH3] + O=[C]N=C[N+](=O)[O-] | 266.8
- C-N: C[C]=O + [N]=C[N+](=O)[O-] | 340.4
- C-H: [CH2]C(=O)N=C[N+](=O)[O-] + [H] | 412.0
- C-H: CC(=O)N=[C][N+](=O)[O-] + [H] | 436.0

## O=C(CO)C(O)CCl

- C-C: O=C([CH]O)CO + [CH2]Cl | 291.1
- C-H: O=C([CH]O)C(O)CCl + [H] | 332.1
- C-H: O=C(CO)[C](O)CCl + [H] | 333.8
- C-C: O=[C]CO + O[CH]CCl | 335.6
- C-C: O=[C]C(O)CCl + [CH2]O | 349.8
- C-Cl: [CH2]C(O)C(=O)CO + [Cl] | 351.9
- C-O: O=C([CH]CCl)CO + [OH] | 369.1
- C-O: [CH2]C(=O)C(O)CCl + [OH] | 369.7
- C-H: O=C(CO)C(O)[CH]Cl + [H] | 410.1
- O-H: [O]CC(=O)C(O)CCl + [H] | 447.4
- O-H: [O]C(CCl)C(=O)CO + [H] | 452.8

## C=C(C1CO1)C(C)(C)C

- C-C: C=C([C](C)C)C1CO1 + [CH3] | 313.3
- C-H: C=C([C]1CO1)C(C)(C)C + [H] | 393.7
- C-C: C=[C]C1CO1 + C[C](C)C | 399.0
- C-H: [CH2]C(C)(C)C(=C)C1CO1 + [H] | 429.3
- C-C: C=[C]C(C)(C)C + [CH]1CO1 | 433.4
- C-H: C=C(C1[CH]O1)C(C)(C)C + [H] | 434.1
- C-H: [CH]=C(C1CO1)C(C)(C)C + [H] | 467.8